Bonds broken and formed (computed, gas phase, 298.15 K, bond dissociation enthalpies in kcal/mol, ±0.5 kcal/mol)

CC(=O)NC=CCC=O + hydrogen chloride (Cl) -> O=CCl + CC=CNC(C)=O: ΔH 4.0 kcal/mol
  broken: C-C in CC(=O)NC=CCC=O 68.5, Cl-H in hydrogen chloride (Cl) 103.0
  formed: C-Cl in O=CCl 82.9, C-H in CC=CNC(C)=O 84.6

CCC=CCC(C)C + hydrogen sulfide (S) -> methanethiol (CS) + CCC=CCCC: ΔH 6.5 kcal/mol
  broken: C-C in CCC=CCC(C)C 88.9, S-H in hydrogen sulfide (S) 90.9
  formed: C-S in methanethiol (CS) 74.4, C-H in CCC=CCCC 98.9

CC(=O)NCOCCl + hydrogen peroxide (OO) -> CC(=O)NO + OCOCCl: ΔH -22.0 kcal/mol
  broken: N-C in CC(=O)NCOCCl 97.3, O-O in hydrogen peroxide (OO) 50.1
  formed: N-O in CC(=O)NO 70.3, C-O in OCOCCl 99.1